**Conformers of CCO[C@@H]1CSCCC[C@H](C#N)C1, computed (isolated molecules, atoms numbered as in the SMILES, hydrogens last, from a machine-learned potential, ±0.004 eV)**

conformer,shape,relative energy (eV)
1,C1-C2-O3-C4 178°; C2-O3-C4-C5 -87°,0.000
2,C1-C2-O3-C4 87°; C2-O3-C4-C5 -153°,0.015
3,C1-C2-O3-C4 83°; C2-O3-C4-C5 -145°,0.029
4,C1-C2-O3-C4 178°; C2-O3-C4-C5 -85°,0.053
5,C1-C2-O3-C4 -83°; C2-O3-C4-C5 -87°,0.063